Geometry and vibrations (computed, gas phase, Å, at the energy minimum)

CC(C)c1ccc2nc(O)[nH]c2c1, C10H12N2O:

Harmonic vibrations (cm^-1): 36, 86, 156, 170, 229, 252, 256, 271, 309, 325, 386, 429, 430, 444, 456, 510, 536, 618, 658, 706, 728, 742, 772, 836, 864, 865, 904, 931, 963, 965, 973, 1041, 1068, 1140, 1143, 1158, 1192, 1210, 1243, 1274, 1299, 1338, 1342, 1349, 1396, 1402, 1421, 1492, 1492, 1497, 1509, 1510, 1530, 1565, 1619, 1637, 1689, 3029, 3031, 3033, 3104, 3109, 3115, 3118, 3178, 3178, 3208, 3686, 3814
Zero-point energy: 5.639 eV
Entropy at 298.15 K (vibrations below 60 cm^-1 counted as 60): 437.1 J/(mol K)
Rotational constants (GHz): 2.474, 0.408, 0.378

25
CC(C)c1ccc2nc(O)[nH]c2c1
C 0.021 -1.046 2.923
C -0.953 -0.475 1.894
C -1.732 0.699 2.486
C -0.246 -0.085 0.615
C 0.745 0.913 0.626
C 1.422 1.302 -0.521
C 1.098 0.671 -1.717
N 1.614 0.857 -3.000
C 0.953 0.007 -3.722
O 1.091 -0.193 -5.036
N 0.036 -0.738 -3.047
C 0.109 -0.324 -1.724
C -0.573 -0.718 -0.581
H 0.746 -0.290 3.227
H 0.570 -1.894 2.518
H -0.514 -1.374 3.815
H -1.670 -1.259 1.637
H -2.281 0.385 3.374
H -2.441 1.104 1.766
H -1.055 1.502 2.778
H 0.989 1.397 1.563
H 2.181 2.071 -0.493
H 1.780 0.413 -5.328
H -0.559 -1.437 -3.449
H -1.332 -1.488 -0.606

CC(C)c1ccc2nc[nH]c2c1, C10H12N2:

Harmonic vibrations (cm^-1): 41, 97, 187, 214, 231, 256, 260, 278, 391, 410, 438, 441, 459, 551, 631, 650, 662, 736, 778, 802, 837, 864, 871, 897, 932, 946, 961, 969, 974, 1064, 1102, 1138, 1141, 1159, 1202, 1227, 1282, 1302, 1334, 1339, 1350, 1388, 1402, 1416, 1422, 1486, 1492, 1497, 1509, 1512, 1528, 1549, 1626, 1676, 3030, 3032, 3034, 3105, 3110, 3115, 3117, 3175, 3179, 3207, 3252, 3683
Zero-point energy: 5.514 eV
Entropy at 298.15 K (vibrations below 60 cm^-1 counted as 60): 415.1 J/(mol K)
Rotational constants (GHz): 2.541, 0.551, 0.502

24
CC(C)c1ccc2nc[nH]c2c1
C 0.482 -2.637 1.058
C 0.391 -1.878 -0.264
C -0.610 -2.547 -1.205
C 0.054 -0.420 -0.043
C -1.171 -0.059 0.562
C -1.526 1.258 0.788
C -0.629 2.254 0.395
N -0.730 3.635 0.501
C 0.380 4.081 -0.017
N 1.217 3.091 -0.461
C 0.584 1.893 -0.206
C 0.947 0.567 -0.435
H 1.204 -2.172 1.728
H -0.484 -2.651 1.564
H 0.785 -3.670 0.886
H 1.374 -1.911 -0.740
H -0.322 -3.581 -1.398
H -1.608 -2.554 -0.767
H -0.665 -2.020 -2.157
H -1.855 -0.843 0.859
H -2.466 1.518 1.252
H 0.648 5.121 -0.104
H 2.110 3.221 -0.897
H 1.889 0.305 -0.899